## Enthalpies of isomers (computed, isolated molecules, 298.15 K, ±0.3 kcal/mol)

### C5H7NS2

{"isomer": "CCc1csc(S)n1", "relative_enthalpy_kcal_per_mol": 0.0}
{"isomer": "CSc1csc(C)n1", "relative_enthalpy_kcal_per_mol": 0.6}
{"isomer": "NCc1cscc1S", "relative_enthalpy_kcal_per_mol": 5.2}
{"isomer": "CSc1ccc(N)s1", "relative_enthalpy_kcal_per_mol": 7.2}
{"isomer": "NCc1ccc(S)s1", "relative_enthalpy_kcal_per_mol": 7.9}

### C17H26N2O4

{"isomer": "COc1c(C)cc(C(C)(C)NO)cc1C(C)(C)C/C(C=O)=N\\O", "relative_enthalpy_kcal_per_mol": 0.0}
{"isomer": "COc1c(C)cc(C(C)(C)NO)cc1C(C)(C)C/C(C=O)=N/O", "relative_enthalpy_kcal_per_mol": 3.8}

### C8H13Br

{"isomer": "CC(C)(C)/C=C/C=C\\Br", "relative_enthalpy_kcal_per_mol": 0.0}
{"isomer": "CC(C)(C)/C=C/C=C/Br", "relative_enthalpy_kcal_per_mol": 0.6}
{"isomer": "CC(C)(C)/C=C\\C=C/Br", "relative_enthalpy_kcal_per_mol": 4.5}
{"isomer": "CC(C)(C)/C=C\\C=C\\Br", "relative_enthalpy_kcal_per_mol": 4.7}

### C13H22FN3O

{"isomer": "CCC[C@](C)(CNO)[C@H]1Cc2nc[nH]c2[C@H](F)C1", "relative_enthalpy_kcal_per_mol": 0.0}
{"isomer": "CCC[C@](C)(CNO)[C@H]1Cc2nc[nH]c2[C@@H](F)C1", "relative_enthalpy_kcal_per_mol": 0.7}
{"isomer": "CCC[C@](C)(CNO)[C@@H]1Cc2nc[nH]c2[C@@H](F)C1", "relative_enthalpy_kcal_per_mol": 0.8}
{"isomer": "CCC[C@](C)(CNO)[C@@H]1Cc2nc[nH]c2[C@H](F)C1", "relative_enthalpy_kcal_per_mol": 1.9}

### C9H17NO2

{"isomer": "C[C@H]1CCC[C@H](/C=N/O)COC1", "relative_enthalpy_kcal_per_mol": 0.0}
{"isomer": "C[C@H]1CCC[C@H](/C=N\\O)COC1", "relative_enthalpy_kcal_per_mol": 0.0}
{"isomer": "C[C@H]1CCC[C@@H](/C=N/O)COC1", "relative_enthalpy_kcal_per_mol": 0.8}
{"isomer": "C[C@H]1CCC[C@@H](/C=N\\O)COC1", "relative_enthalpy_kcal_per_mol": 1.0}

### C6H6N2

{"isomer": "CC#Cc1cnc[nH]1", "relative_enthalpy_kcal_per_mol": 0.0}
{"isomer": "C#CCc1cnc[nH]1", "relative_enthalpy_kcal_per_mol": 6.6}
{"isomer": "CC#Cc1ccn[nH]1", "relative_enthalpy_kcal_per_mol": 11.2}
{"isomer": "CC#Cc1cc[nH]n1", "relative_enthalpy_kcal_per_mol": 12.3}
{"isomer": "C#CCn1ccnc1", "relative_enthalpy_kcal_per_mol": 15.0}

### C11H17NO4S

{"isomer": "O=C(N[C@H]1C[C@H]2OCS[C@H]2C1)O[C@H]1CC[C@@H]1O", "relative_enthalpy_kcal_per_mol": 0.0}
{"isomer": "O=C(N[C@H]1C[C@H]2OCS[C@H]2C1)O[C@@H]1CC[C@@H]1O", "relative_enthalpy_kcal_per_mol": 2.3}
{"isomer": "O=C(N[C@H]1C[C@H]2OCS[C@@H]2C1)O[C@@H]1CC[C@H]1O", "relative_enthalpy_kcal_per_mol": 10.0}
{"isomer": "O=C(N[C@H]1C[C@@H]2OCS[C@H]2C1)O[C@H]1CC[C@H]1O", "relative_enthalpy_kcal_per_mol": 12.8}

### C13H23N3S

{"isomer": "C1CCCC(/N=N/[C@]23CC[C@H]2CSCN3)CC1", "relative_enthalpy_kcal_per_mol": 0.0}
{"isomer": "C1CCCC(/N=N/[C@]23CC[C@@H]2CSCN3)CC1", "relative_enthalpy_kcal_per_mol": 5.9}